## Reaction enthalpies from bond strengths, computed (isolated molecules, 298.15 K, bond dissociation enthalpies in kJ/mol, ±2 kJ/mol)

CC(C)(C)CCS + BrBr -> Br + CC(C)(C)CC(S)Br; broken H-C in CC(C)(C)CCS 389, Br-Br in BrBr 192; formed H-Br in Br 365, C-Br in CC(C)(C)CC(S)Br 255; ΔH 581 - 620 = -39 kJ/mol

CS(=O)C(O)C=CCN + Cl -> NCC=CC(O)S(=O)CCl + [H][H]; broken C-H in CS(=O)C(O)C=CCN 437, Cl-H in Cl 431; formed C-Cl in NCC=CC(O)S(=O)CCl 341, H-H in [H][H] 435; ΔH 868 - 776 = 92 kJ/mol